# Enthalpies of isomers, computed (gas phase, 298.15 K)

## C6H8F3NO2 (±0.9 kJ/mol)

isomer: enthalpy above the lowest of these (kJ/mol)
C[C@@]1([N+](=O)[O-])CC[C@H]1C(F)(F)F: 0
C[C@@]1([N+](=O)[O-])CC[C@@H]1C(F)(F)F: 9

## C13H12F3NO (±3 kJ/mol)

N#Cc1ccc([C@@H]2CC[C@H](OC(F)(F)F)C2)cc1: 0
C=C(/C=C/c1ccc(C(F)(F)F)cc1)NC(C)=O: 30
O=C1N[C@@H](c2ccc(C(F)(F)F)cc2)[C@@H]1C1CC1: 94
C#CCCNC(=O)Cc1ccc(C(F)(F)F)cc1: 108

## C6H12O4S (±0.9 kJ/mol)

COCCO/C=C/S(C)(=O)=O: 0
COCCO/C=C\S(C)(=O)=O: 9

## C8H11NO3 (±0.9 kJ/mol)

C#CC/C(=N\CCC(=O)O)OC: 0
C#CC/C(=N/CCC(=O)O)OC: 21